Tautomers, computed (gas phase, 298.15 K, machine-learned potential, ±0.4 kcal/mol):

tautomer A: tautomer B; ΔH (A to B) (kcal/mol); ΔG (A to B) (kcal/mol); B at equilibrium (%)
Cc1nc(CO)no1: C=C1NC(CO)=NO1; 25.0; 25.6; <1
Cc1nc(CO)no1: C=C1N=C(CO)NO1; 32.4; 33.0; <1
CC(=O)OCCl: C=C(O)OCCl; 24.1; 25.1; <1
CCc1cc(N)on1: CCc1cc(=N)o[nH]1; 16.7; 17.1; <1
CCc1cc(N)on1: CCC1=NOC(=N)C1; 8.1; 8.3; <1